**Bond strengths (calculated, gas phase, 298.15 K, ±0.5 kcal/mol)**

C#Cc1cccc(CO)n1:

| bond | radicals formed | bond dissociation enthalpy (kcal/mol) |
| --- | --- | --- |
| C-C | [C]#C + OCc1ccc[c]n1 | 134.2 |
| C-C | C#Cc1ccc[c]n1 + [CH2]O | 97.9 |
| C-O | C#Cc1cccc([CH2])n1 + [OH] | 84.8 |
| C-H | [C]#Cc1cccc(CO)n1 + [H] | 132.6 |
| C-H | C#Cc1[c]ccc(CO)n1 + [H] | 114.8 |
| C-H | C#Cc1c[c]cc(CO)n1 + [H] | 112.6 |
| C-H | C#Cc1cc[c]c(CO)n1 + [H] | 113.7 |
| C-H | C#Cc1cccc([CH]O)n1 + [H] | 79.5 |
| O-H | C#Cc1cccc(C[O])n1 + [H] | 106.4 |

C#Cc1cccc(N(C)C)n1:

| bond | radicals formed | bond dissociation enthalpy (kcal/mol) |
| --- | --- | --- |
| C-C | [C]#C + CN(C)c1ccc[c]n1 | 132.8 |
| C-N | C#Cc1ccc[c]n1 + C[N]C | 96.5 |
| C-N | C#Cc1cccc([N]C)n1 + [CH3] | 74.5 |
| C-H | [C]#Cc1cccc(N(C)C)n1 + [H] | 131.2 |
| C-H | C#Cc1[c]ccc(N(C)C)n1 + [H] | 115.2 |
| C-H | C#Cc1c[c]cc(N(C)C)n1 + [H] | 112.0 |
| C-H | C#Cc1cc[c]c(N(C)C)n1 + [H] | 111.4 |
| C-H | C#Cc1cccc(N([CH2])C)n1 + [H] | 90.5 |